Computed bond dissociation enthalpies (isolated molecules, 298.15 K, machine-learned potential, ±3 kJ/mol)

**C=Cc1ccc2cc(OC)oc2c1**

| bond | radicals formed | bond dissociation enthalpy (kJ/mol) |
| --- | --- | --- |
| C-H | C=Cc1ccc2[c]c(OC)oc2c1 + [H] | 506.3 |
| C-C | [CH]=C + COc1cc2cc[c]cc2o1 | 487.3 |
| C-H | C=Cc1[c]c2oc(OC)cc2cc1 + [H] | 480.1 |
| C-H | C=Cc1c[c]c2cc(OC)oc2c1 + [H] | 474.5 |
| C-H | C=Cc1[c]cc2cc(OC)oc2c1 + [H] | 471.1 |
| C-H | [CH]=Cc1ccc2cc(OC)oc2c1 + [H] | 464.3 |
| C-O | C=Cc1ccc2c[c]oc2c1 + C[O] | 463.3 |
| C-H | C=[C]c1ccc2cc(OC)oc2c1 + [H] | 431.1 |
| C-H | [CH2]Oc1cc2ccc(C=C)cc2o1 + [H] | 416.3 |
| C-O | C=Cc1ccc2cc([O])oc2c1 + [CH3] | 188.0 |

**C=Cc1ccc2cc(S(C)(=O)=O)oc2c1**

| bond | radicals formed | bond dissociation enthalpy (kJ/mol) |
| --- | --- | --- |
| C-H | C=Cc1ccc2[c]c(S(C)(=O)=O)oc2c1 + [H] | 509.8 |
| C-C | [CH]=C + CS(=O)(=O)c1cc2cc[c]cc2o1 | 487.3 |
| C-H | C=Cc1[c]c2oc(S(C)(=O)=O)cc2cc1 + [H] | 482.2 |
| C-H | C=Cc1c[c]c2cc(S(C)(=O)=O)oc2c1 + [H] | 476.4 |
| C-H | C=Cc1[c]cc2cc(S(C)(=O)=O)oc2c1 + [H] | 472.2 |
| C-H | [CH]=Cc1ccc2cc(S(C)(=O)=O)oc2c1 + [H] | 464.3 |
| C-H | [CH2]S(=O)(=O)c1cc2ccc(C=C)cc2o1 + [H] | 435.7 |
| C-H | C=[C]c1ccc2cc(S(C)(=O)=O)oc2c1 + [H] | 428.8 |
| C-S | C=Cc1ccc2c[c]oc2c1 + C[S](=O)=O | 358.6 |
| C-S | C=Cc1ccc2cc([S](=O)=O)oc2c1 + [CH3] | 307.1 |

**C=Cc1ccc2cc(S)oc2c1**

| bond | radicals formed | bond dissociation enthalpy (kJ/mol) |
| --- | --- | --- |
| C-H | C=Cc1ccc2[c]c(S)oc2c1 + [H] | 504.5 |
| C-C | [CH]=C + Sc1cc2cc[c]cc2o1 | 486.6 |
| C-H | C=Cc1[c]c2oc(S)cc2cc1 + [H] | 480.7 |
| C-H | C=Cc1c[c]c2cc(S)oc2c1 + [H] | 474.8 |
| C-H | C=Cc1[c]cc2cc(S)oc2c1 + [H] | 471.4 |
| C-H | [CH]=Cc1ccc2cc(S)oc2c1 + [H] | 464.1 |
| C-H | C=[C]c1ccc2cc(S)oc2c1 + [H] | 429.1 |
| C-S | C=Cc1ccc2c[c]oc2c1 + [SH] | 396.2 |
| S-H | C=Cc1ccc2cc([S])oc2c1 + [H] | 303.4 |

**C=Cc1ccc2cc(SC)oc2c1**

| bond | radicals formed | bond dissociation enthalpy (kJ/mol) |
| --- | --- | --- |
| C-H | C=Cc1ccc2[c]c(SC)oc2c1 + [H] | 504.1 |
| C-C | [CH]=C + CSc1cc2cc[c]cc2o1 | 486.5 |
| C-H | C=Cc1[c]c2oc(SC)cc2cc1 + [H] | 480.1 |
| C-H | C=Cc1c[c]c2cc(SC)oc2c1 + [H] | 474.5 |
| C-H | C=Cc1[c]cc2cc(SC)oc2c1 + [H] | 471.2 |
| C-H | [CH]=Cc1ccc2cc(SC)oc2c1 + [H] | 464.1 |
| C-H | C=[C]c1ccc2cc(SC)oc2c1 + [H] | 428.7 |
| C-H | [CH2]Sc1cc2ccc(C=C)cc2o1 + [H] | 400.2 |
| C-S | C=Cc1ccc2c[c]oc2c1 + C[S] | 392.8 |
| C-S | C=Cc1ccc2cc([S])oc2c1 + [CH3] | 250.8 |

**CC(=O)Nc1cc2ccc(C#N)cc2o1**

| bond | radicals formed | bond dissociation enthalpy (kJ/mol) |
| --- | --- | --- |
| C-C | CC(=O)Nc1cc2cc[c]cc2o1 + [C]#N | 564.2 |
| C-H | CC(=O)Nc1[c]c2ccc(C#N)cc2o1 + [H] | 510.6 |
| C-N | CC([NH])=O + N#Cc1ccc2c[c]oc2c1 | 500.1 |
| C-H | CC(=O)Nc1cc2ccc(C#N)[c]c2o1 + [H] | 488.4 |
| C-H | CC(=O)Nc1cc2c[c]c(C#N)cc2o1 + [H] | 480.4 |
| C-H | CC(=O)Nc1cc2[c]cc(C#N)cc2o1 + [H] | 478.2 |
| C-H | [CH2]C(=O)Nc1cc2ccc(C#N)cc2o1 + [H] | 408.7 |
| C-C | [CH3] + N#Cc1ccc2cc(N[C]=O)oc2c1 | 378.1 |
| N-H | CC(=O)[N]c1cc2ccc(C#N)cc2o1 + [H] | 370.6 |
| C-N | C[C]=O + N#Cc1ccc2cc([NH])oc2c1 | 307.0 |

**CC(=O)Nc1cc2ccc(C(=O)O)cc2o1**

| bond | radicals formed | bond dissociation enthalpy (kJ/mol) |
| --- | --- | --- |
| C-H | CC(=O)Nc1[c]c2ccc(C(=O)O)cc2o1 + [H] | 510.0 |
| C-N | CC([NH])=O + O=C(O)c1ccc2c[c]oc2c1 | 498.5 |
| C-H | CC(=O)Nc1cc2ccc(C(=O)O)[c]c2o1 + [H] | 485.9 |
| C-H | CC(=O)Nc1cc2c[c]c(C(=O)O)cc2o1 + [H] | 477.7 |
| C-H | CC(=O)Nc1cc2[c]cc(C(=O)O)cc2o1 + [H] | 477.1 |
| C-O | CC(=O)Nc1cc2ccc([C]=O)cc2o1 + [OH] | 457.6 |
| O-H | CC(=O)Nc1cc2ccc(C([O])=O)cc2o1 + [H] | 456.7 |
| C-C | CC(=O)Nc1cc2cc[c]cc2o1 + O=[C]O | 453.2 |
| C-H | [CH2]C(=O)Nc1cc2ccc(C(=O)O)cc2o1 + [H] | 408.6 |
| C-C | [CH3] + O=[C]Nc1cc2ccc(C(=O)O)cc2o1 | 376.9 |
| N-H | CC(=O)[N]c1cc2ccc(C(=O)O)cc2o1 + [H] | 368.5 |
| C-N | C[C]=O + [NH]c1cc2ccc(C(=O)O)cc2o1 | 305.6 |

**CC(=O)Nc1cc2ccc(C(C)=O)cc2o1**

| bond | radicals formed | bond dissociation enthalpy (kJ/mol) |
| --- | --- | --- |
| C-H | CC(=O)Nc1[c]c2ccc(C(C)=O)cc2o1 + [H] | 509.7 |
| C-N | CC([NH])=O + CC(=O)c1ccc2c[c]oc2c1 | 498.8 |
| C-H | CC(=O)Nc1cc2ccc(C(C)=O)[c]c2o1 + [H] | 478.6 |
| C-H | CC(=O)Nc1cc2[c]cc(C(C)=O)cc2o1 + [H] | 476.3 |
| C-H | CC(=O)Nc1cc2c[c]c(C(C)=O)cc2o1 + [H] | 469.6 |
| C-C | CC(=O)Nc1cc2cc[c]cc2o1 + C[C]=O | 415.9 |
| C-H | [CH2]C(=O)Nc1cc2ccc(C(C)=O)cc2o1 + [H] | 408.4 |
| C-H | [CH2]C(=O)c1ccc2cc(NC(C)=O)oc2c1 + [H] | 404.8 |
| C-C | [CH3] + CC(=O)c1ccc2cc(N[C]=O)oc2c1 | 376.7 |
| N-H | CC(=O)[N]c1cc2ccc(C(C)=O)cc2o1 + [H] | 368.1 |
| C-C | CC(=O)Nc1cc2ccc([C]=O)cc2o1 + [CH3] | 355.2 |
| C-N | C[C]=O + CC(=O)c1ccc2cc([NH])oc2c1 | 304.9 |

**CC(=O)Nc1cc2ccc(C(C)C)cc2o1**

| bond | radicals formed | bond dissociation enthalpy (kJ/mol) |
| --- | --- | --- |
| C-H | CC(=O)Nc1[c]c2ccc(C(C)C)cc2o1 + [H] | 508.7 |
| C-N | CC([NH])=O + CC(C)c1ccc2c[c]oc2c1 | 495.2 |
| C-H | CC(=O)Nc1cc2ccc(C(C)C)[c]c2o1 + [H] | 478.0 |
| C-H | CC(=O)Nc1cc2[c]cc(C(C)C)cc2o1 + [H] | 474.3 |
| C-H | CC(=O)Nc1cc2c[c]c(C(C)C)cc2o1 + [H] | 470.3 |
| C-H | [CH2]C(C)c1ccc2cc(NC(C)=O)oc2c1 + [H] | 424.8 |
| C-C | CC(=O)Nc1cc2cc[c]cc2o1 + C[CH]C | 422.3 |
| C-H | [CH2]C(=O)Nc1cc2ccc(C(C)C)cc2o1 + [H] | 407.9 |
| C-C | [CH3] + CC(C)c1ccc2cc(N[C]=O)oc2c1 | 374.6 |
| C-H | C[C](C)c1ccc2cc(NC(C)=O)oc2c1 + [H] | 360.1 |
| N-H | CC(=O)[N]c1cc2ccc(C(C)C)cc2o1 + [H] | 358.5 |
| C-C | C[CH]c1ccc2cc(NC(C)=O)oc2c1 + [CH3] | 316.8 |
| C-N | C[C]=O + CC(C)c1ccc2cc([NH])oc2c1 | 298.4 |